A molecule relaxed and distorted, computed positions (Å). Atoms in the order of the SMILES, hydrogens last

O=C(O)[C@H]1N[C@H]1c1ccncc1

Relaxed:
atom  x (Å)   y (Å)   z (Å)
O1    -2.724  -1.664  -0.295
C2    -2.129  -0.917  0.430
O3    -1.478  -1.326  1.524
C4    -2.046  0.558   0.167
N5    -1.289  1.332   1.157
C6    -0.737  1.176   -0.187
C7    0.506   0.371   -0.330
C8    0.730   -0.374  -1.484
C9    1.912   -1.095  -1.592
N10   2.858   -1.118  -0.651
C11   2.629   -0.402  0.452
C12   1.479   0.351   0.661
H13   -1.120  -0.529  1.949
H14   -2.936  0.978   -0.281
H15   -1.693  2.249   1.298
H16   -0.807  2.031   -0.849
H17   -0.005  -0.408  -2.275
H18   2.108   -1.688  -2.477
H19   3.403   -0.433  1.207
H20   1.341   0.906   1.577

0.198 eV higher:
atom  x (Å)   y (Å)   z (Å)
O1    -2.739  -1.655  -0.310
C2    -2.133  -0.887  0.430
O3    -1.475  -1.331  1.527
C4    -2.062  0.565   0.175
N5    -1.284  1.349   1.184
C6    -0.727  1.147   -0.180
C7    0.507   0.374   -0.348
C8    0.752   -0.380  -1.510
C9    1.916   -1.115  -1.593
N10   2.862   -1.120  -0.637
C11   2.626   -0.404  0.491
C12   1.471   0.361   0.652
H13   -1.110  -0.518  1.960
H14   -2.925  0.959   -0.302
H15   -1.676  2.229   1.299
H16   -0.791  2.021   -0.839
H17   -0.012  -0.388  -2.290
H18   2.103   -1.703  -2.478
H19   3.410   -0.440  1.229
H20   1.330   0.903   1.570